Computed dissociation curves (isolated molecules, molecules kept rigid in the shapes that they have in contact, zero with the same shapes far apart, from a machine-learned potential, ±0.4 kJ/mol):

**CC#C/C=N/C and acetone (CC(C)=O), N···C**

distance (Å): energy (kJ/mol)
2.64: -12.2
2.84: -21.7
3.04: -23.9
3.24: -22.6
3.44: -20.0
3.74: -15.7
4.04: -12.0
4.54: -7.5
5.04: -4.8
6.04: -2.1
7.04: -1.0
9.04: -0.4

**ammonia (N) and dimethyl sulfone (CS(C)(=O)=O), N···S**

3.20: -14.2
3.40: -24.6
3.60: -27.0
3.80: -25.6
4.00: -22.8
4.30: -18.0
4.60: -13.8
5.10: -8.9
5.60: -5.8
6.60: -2.9
7.60: -1.7
9.60: -0.7